Reaction enthalpies from bond strengths, computed (gas phase, 298.15 K, bond dissociation enthalpies in kcal/mol, ±0.5 kcal/mol)

O=[N+]([O-])CC(O)CF + hydrogen peroxide (OO) -> water (O) + O=[N+]([O-])CC(O)(O)CF: ΔH -72.4 kcal/mol
  broken: H-C in O=[N+]([O-])CC(O)CF 93.2, O-O in hydrogen peroxide (OO) 50.1
  formed: H-O in water (O) 118.6, C-O in O=[N+]([O-])CC(O)(O)CF 97.1

O=[N+]([O-])CC(O)COP(=O)(O)O + methane (C) -> CCC(O)C[N+](=O)[O-] + phosphoric acid (O=P(O)(O)O): ΔH -5.5 kcal/mol
  broken: C-O in O=[N+]([O-])CC(O)COP(=O)(O)O 95.5, C-H in methane (C) 104.7
  formed: C-C in CCC(O)C[N+](=O)[O-] 91.0, O-H in phosphoric acid (O=P(O)(O)O) 114.7

O=[N+]([O-])CC(O)CP(=O)(O)O + bromine (BrBr) -> O=[N+]([O-])CC(O)Br + O=P(O)(O)CBr: ΔH 2.3 kcal/mol
  broken: C-C in O=[N+]([O-])CC(O)CP(=O)(O)O 89.2, Br-Br in bromine (BrBr) 46.0
  formed: C-Br in O=[N+]([O-])CC(O)Br 65.8, C-Br in O=P(O)(O)CBr 67.1

O=[N+]([O-])CC(O)CS + hydrogen ([H][H]) -> water (O) + O=[N+]([O-])CCCS: ΔH -17.8 kcal/mol
  broken: O-C in O=[N+]([O-])CC(O)CS 95.9, H-H in hydrogen ([H][H]) 104.1
  formed: O-H in water (O) 118.6, C-H in O=[N+]([O-])CCCS 99.2